Distorted molecules: computed positions (Å), displacements from the relaxed shape (Å), forces (kJ/mol/Å, ±0.9) and work on the way back, half of force times distance (kJ/mol); atoms in the order of the SMILES, hydrogens last

# CN(C)C(C(=O)O)C(=O)O

19
positions, displacements, forces, work
C 0.587 -0.971 1.048 0.108 0.099 -0.166 -381.6 -449.0 23.3 44.8
N -0.451 -0.808 -0.115 -0.039 -0.087 -0.220 126.0 9.2 457.2 53.1
C -1.761 -0.916 0.544 0.052 -0.169 0.028 544.7 2291.8 -819.0 191.0
C -0.064 0.486 -0.614 -0.040 -0.015 -0.035 -192.9 122.2 -50.4 -3.8
C 0.208 1.748 0.238 -0.053 0.033 -0.087 -1047.8 -912.0 977.3 29.8
O -0.323 1.867 1.414 -0.032 0.039 0.029 -67.0 -143.3 -292.4 6.0
O 1.025 2.488 0.029 -0.061 -0.148 0.184 1234.5 895.8 -839.6 181.2
C 1.128 0.102 -1.413 0.045 -0.074 0.178 248.3 446.5 -544.7 59.4
O 1.919 1.033 -1.965 0.110 0.021 0.113 -294.5 -339.7 313.1 2.1
O 1.135 -1.132 -1.848 0.003 -0.032 0.073 926.0 505.5 -486.8 24.5
H 0.385 -0.512 1.977 0.022 -0.116 -0.087 -29.4 189.5 29.3 12.6
H 1.586 -0.967 0.768 0.071 0.073 -0.108 162.3 5.2 -69.3 -9.7
H 0.241 -2.007 1.401 -0.014 0.079 -0.127 137.9 61.8 -62.6 -5.5
H -2.472 -0.442 -0.174 -0.025 0.097 0.171 8.2 -103.2 27.4 2.8
H -1.824 0.003 1.382 0.200 0.025 0.078 33.6 -233.6 -160.3 5.8
H -2.027 -1.593 0.906 0.020 0.154 0.028 -600.7 -1818.5 863.1 133.9
H -0.967 0.894 -1.142 -0.099 0.078 0.060 99.4 -53.1 -90.4 9.7
H 1.502 2.199 -0.998 0.017 -0.102 -0.013 -55.8 24.9 218.7 3.2
H 0.478 -1.451 -1.448 0.023 0.068 -0.109 -851.3 -500.2 505.8 54.4

Sum of the work: 795.1 kJ/mol. Energy above the relaxed shape: 736.7 kJ/mol

# C=C[C@@H](C[C@@H](C=C)C(F)F)c1ccccc1

32
positions, displacements, forces, work
C 3.431 -0.046 0.804 0.009 -0.009 -0.033 -109.7 -23.2 14.4 0.6
C 2.352 -0.813 0.838 -0.003 0.022 -0.014 53.4 -142.8 23.8 1.8
C 0.941 -0.377 0.723 0.024 0.030 0.010 -114.2 -135.8 -48.3 3.6
C 0.751 1.093 0.587 -0.002 -0.016 -0.029 137.6 121.5 194.8 3.9
C -0.678 1.483 0.520 0.035 -0.054 -0.003 -218.8 191.7 12.0 9.0
C -1.505 1.215 1.796 -0.022 0.002 0.026 141.3 1.7 -132.0 3.3
C -2.598 0.482 1.821 -0.004 0.005 0.032 97.8 15.9 -327.3 5.4
C -0.803 3.026 0.233 0.018 0.004 -0.007 -121.6 -72.3 116.8 1.6
F -0.206 3.749 1.227 0.015 0.005 0.000 -3.5 -10.6 19.3 0.1
F -0.181 3.362 -0.881 -0.001 0.028 0.038 71.4 16.8 -133.6 2.3
C 0.270 -1.107 -0.448 -0.017 0.008 0.022 167.9 59.2 -178.1 3.1
C 0.767 -0.894 -1.776 0.005 -0.003 -0.012 -88.0 -27.5 119.5 0.9
C 0.164 -1.520 -2.858 -0.014 0.002 -0.004 84.3 25.0 -84.1 0.4
C -0.879 -2.409 -2.662 0.010 -0.012 0.005 -99.8 -33.1 -37.2 0.4
C -1.358 -2.624 -1.367 0.006 0.011 0.016 -60.5 -91.7 -121.9 1.7
C -0.762 -1.994 -0.308 0.017 0.001 -0.015 -44.2 16.8 157.4 1.5
H 4.395 -0.410 0.910 -0.022 0.037 -0.026 147.3 -85.6 10.1 3.3
H 3.350 0.987 0.751 0.007 -0.048 0.021 -16.1 173.6 -22.5 4.5
H 2.523 -1.902 0.947 0.020 0.002 -0.012 -31.5 62.4 -10.4 0.2
H 0.359 -0.740 1.588 -0.027 0.012 -0.017 39.7 23.3 5.0 0.4
H 1.197 1.566 1.540 -0.009 -0.011 0.048 -50.1 -43.9 -134.6 2.8
H 1.304 1.516 -0.255 0.019 0.034 0.005 -5.6 -15.9 0.0 0.3
H -1.200 1.029 -0.335 -0.012 -0.008 -0.010 19.0 -9.8 19.3 0.2
H -1.093 1.613 2.693 -0.005 -0.005 -0.003 24.1 33.9 63.3 0.2
H -2.978 0.063 0.892 0.024 0.008 0.012 -1.7 -1.3 16.7 -0.1
H -3.097 0.290 2.664 0.020 0.013 -0.048 -179.5 -61.3 299.0 9.4
H -1.860 3.388 0.154 -0.009 0.023 -0.002 74.4 -49.3 17.8 0.9
H 1.584 -0.219 -1.913 -0.016 0.003 0.001 39.5 26.7 -15.1 0.3
H 0.554 -1.337 -3.883 -0.002 -0.001 -0.034 -35.6 -12.6 86.5 1.4
H -1.377 -2.874 -3.537 -0.036 0.018 -0.022 43.8 24.8 75.0 1.4
H -2.199 -3.314 -1.203 -0.012 0.004 0.023 46.0 39.3 -6.5 0.3
H -1.146 -2.143 0.694 0.008 0.035 -0.011 -7.3 -15.8 1.1 0.3

Sum of the work: 65.6 kJ/mol. Energy above the relaxed shape: 65.1 kJ/mol